Calculated heats of reaction (isolated molecules, 298.15 K, machine-learned potential, ±0.7 kcal/mol)

reaction                                                         type                                           heat of reaction (kcal/mol)  ΔG (kcal/mol)
C#CC=COCC(=C)CO + C = C#CC=COCC(=C)C + CO                        exchange of groups with methane                4.7                          2.2
C#CC=COCC(=C)S(C)(=O)=O + BrBr = C#CC(Br)C(Br)OCC(=C)S(C)(=O)=O  addition of bromine to the C=C bond            -22.0                        -10.1
C#CC=COCC(=C)SC + Br = C#CC=COCC(C)(Br)SC                        addition of hydrogen bromide to the C=C bond   -18.3                        -6.6
C#CC=COCC(=C)c1cccs1 + C=CC=C = C#CC1CC=CCC1OCC(=C)c1cccs1       Diels-Alder reaction with 1,3-butadiene        -36.6                        -21.5
C#CCC(=C)COC=C + Br = C#CCC(=C)COC(C)Br                          addition of hydrogen bromide to the C=C bond   -19.2                        -8.2
C#CCC(=C)COC=CN(C)C + Cl = C#CCC(C)(Cl)COC=CN(C)C                addition of hydrogen chloride to the C=C bond  -18.2                        -7.3